## Computed tautomers (isolated molecules, 298.15 K, ±0.02 eV)

tautomer A	tautomer B	ΔH (A to B) (eV)	ΔG (A to B) (eV)	B at equilibrium (%)
C=CCCC(C)OC(O)=CC(=C)C	C=CCCC(C)OC(=O)CC(=C)C	-0.971	-1.005	>99